Relaxed molecules: calculated positions (Å); atoms in no particular order

{"atoms": ["N", "H", "C", "H", "S", "C", "H", "H", "C", "O", "C", "C", "H"],
 "positions": [[-2.958, 0.502, 0.015], [1.38, -0.087, -2.571], [-0.766, -0.589, 0.942], [-0.904, -0.831, 1.993], [0.359, 2.156, -1.311], [1.243, -0.365, -1.517], [-0.58, -1.52, 0.409], [0.27, 1.267, 1.365], [0.681, 0.717, -0.643], [1.528, -1.458, -1.085], [0.437, 0.359, 0.79], [-2.0, 0.01, 0.434], [1.312, -0.163, 1.178]]}

SMILES: N#CCCC(=S)C=O


{"atoms": ["C", "O", "H", "C", "N", "H", "H", "N", "H", "H", "H", "H", "H", "H", "H", "C", "C", "H", "Si", "H", "C", "C", "C", "C", "C", "C"],
 "positions": [[1.045, 0.524, 0.942], [1.074, -1.95, 3.669], [-0.027, 2.902, -3.167], [2.062, -1.395, 4.514], [0.266, 1.767, -1.52], [-1.735, 2.581, -5.329], [-1.312, -1.667, -0.091], [-0.312, 2.068, -2.689], [-3.651, 1.456, -4.396], [2.145, -2.068, 5.36], [2.176, 0.37, 2.749], [-1.97, 0.192, -5.555], [1.526, 1.443, 0.64], [-0.664, -2.753, 2.027], [-1.897, -0.661, -2.062], [1.412, -0.086, 2.138], [0.791, -1.271, 2.525], [3.026, -1.33, 4.006], [-2.208, 1.346, -4.67], [1.77, -0.404, 4.865], [-0.314, 0.626, -1.138], [-0.193, -1.833, 1.712], [-0.548, -1.215, 0.526], [-1.273, 0.214, -2.091], [0.065, -0.026, 0.12], [-1.252, 1.17, -3.092]]}

SMILES: COc1ccc(-c2cc([SiH3])[nH]n2)cc1


{"atoms": ["C", "H", "C", "H", "O", "H", "O", "C", "O", "N", "H", "C", "C", "H", "H", "H", "C"],
 "positions": [[0.594, -0.192, -1.429], [-0.65, -3.235, -2.129], [0.192, -1.406, -2.258], [1.639, -0.333, -1.144], [0.426, -1.417, -3.451], [-0.634, -2.332, -0.629], [-0.164, 1.401, 0.106], [-0.761, 1.769, 1.362], [-0.675, -0.735, 0.565], [-0.356, -2.442, -1.59], [1.584, 1.215, 4.2], [0.155, 1.545, 2.474], [0.916, 1.372, 3.391], [-1.68, 1.205, 1.507], [-0.988, 2.826, 1.26], [0.561, 0.677, -2.078], [-0.16, 0.084, -0.157]]}

SMILES: C#CCOC(=O)CC(N)=O


{"atoms": ["C", "O", "C", "H", "H", "C", "H", "C", "N", "H", "H", "H", "C", "H", "H", "H", "O", "Si", "H", "H", "C", "H", "H"],
 "positions": [[0.484, 2.26, -0.975], [1.138, -2.963, 0.55], [-0.306, -1.2, -1.663], [-2.075, 0.031, 1.18], [0.006, 2.062, -1.935], [-1.793, 0.835, 0.498], [-0.458, -1.911, 1.081], [0.593, -0.729, -0.517], [-0.606, -2.373, -1.006], [1.677, -3.135, -0.228], [-2.16, 1.77, 0.926], [2.018, 1.168, 1.723], [0.157, -2.042, 0.192], [0.639, 2.076, 2.339], [-1.382, -3.004, -1.139], [0.147, 3.235, -0.618], [-0.689, -0.738, -2.705], [0.054, 0.914, 0.236], [1.561, 2.318, -1.139], [0.712, 0.327, 2.554], [0.937, 1.141, 1.863], [1.655, -0.719, -0.769], [-2.311, 0.676, -0.449]]}

SMILES: C[Si](C)(C)[C@@H]1C(=O)N[C@H]1O


{"atoms": ["C", "H", "O", "C", "H", "F", "H", "H", "H", "C", "H", "H", "C", "C", "C", "O"],
 "positions": [[-0.823, 1.002, 1.917], [1.125, 0.009, 0.207], [2.244, -1.522, -1.274], [-0.97, 0.565, 0.49], [-1.678, 0.96, 2.573], [0.329, 0.657, 2.563], [2.86, -2.079, -1.765], [-1.528, 2.733, 0.733], [-1.059, -1.314, -1.494], [1.018, -1.83, -1.753], [-1.97, 0.306, 0.173], [0.271, 2.401, 0.654], [-0.074, -1.081, -1.116], [-0.721, 2.028, 0.86], [0.119, -0.184, -0.144], [0.856, -2.649, -2.625]]}

SMILES: O=C(O)/C=C/[C@@H]1C[C@@H]1F


{"atoms": ["C", "C", "C", "C", "H", "H", "H", "H", "C", "H", "H", "C", "H", "C", "C", "H", "H", "O", "H", "H", "C", "H", "C", "N", "H", "H", "H", "C"],
 "positions": [[-1.734, -0.269, 2.787], [-1.34, -0.36, 0.4], [1.33, -0.795, -2.363], [-2.191, 0.734, 0.242], [2.803, 0.686, 1.517], [2.621, 1.525, -0.05], [-3.067, 1.27, 3.472], [-0.453, -1.697, 1.82], [1.644, -0.353, 0.054], [2.262, 0.86, -3.13], [-2.376, 1.125, -0.752], [-1.117, -0.854, 1.685], [3.098, -0.512, -3.364], [0.672, -0.22, -1.115], [-2.812, 1.32, 1.34], [-1.552, -0.664, 3.776], [-1.286, -0.918, -1.662], [1.984, -1.453, 0.433], [0.453, 0.84, -1.281], [1.262, 1.472, 1.069], [2.123, 0.911, 0.701], [-0.393, -2.001, -0.594], [-0.632, -0.955, -0.788], [2.522, -0.017, -2.697], [0.592, -0.838, -3.171], [-3.475, 2.161, 1.198], [1.64, -1.816, -2.139], [-2.583, 0.819, 2.617]]}

SMILES: CC(=O)[C@@H](CN)Cc1ccccc1